**Computed isomers (gas phase, 298.15 K)**

**C19H29N3S (±0.3 kcal/mol)**

isomer                                                   ΔH relative to the lowest isomer listed (kcal/mol)
c1cnc2c(c1)[C@@H](CC[C@@H]1CCNC[C@@H]3SCN[C@H]3C1)CCC2   0.0
c1cnc2c(c1)[C@@H](CC[C@H]1CCNC[C@@H]3SCN[C@H]3C1)CCC2    1.5
c1cnc2c(c1)[C@@H](CC[C@H]1CCNC[C@@H]3SCN[C@@H]3C1)CCC2   1.5
c1cnc2c(c1)[C@@H](CC[C@@H]1CCNC[C@@H]3SCN[C@@H]3C1)CCC2  2.2

**C4H9NO2S (±0.4 kcal/mol)**

isomer                ΔH relative to the lowest isomer listed (kcal/mol)
CCOC(=O)[C@@H](N)S    0.0
C[S@@](=O)CCC(N)=O    5.7
CC/C(=N/O)[S@@](C)=O  59.6

**C16H27NOS (±0.3 kcal/mol)**

isomer                                      ΔH relative to the lowest isomer listed (kcal/mol)
O=C(C[C@@H]1CNCS1)[C@@]12CCCCC[C@@H]1CCCC2  0.0
O=C(C[C@@H]1CNCS1)[C@]12CCCCC[C@H]1CCCC2    1.2
O=C(C[C@@H]1CNCS1)[C@@]12CCCCC[C@H]1CCCC2   1.8
O=C(C[C@@H]1CNCS1)[C@]12CCCCC[C@@H]1CCCC2   2.0

**C3H7BrO (±0.2 kcal/mol)**

isomer         ΔH relative to the lowest isomer listed (kcal/mol)
CO[C@@H](C)Br  0.0
CCOCBr         2.2
COCCBr         6.9

**C5H5BrO (±0.17 kcal/mol)**

isomer          ΔH relative to the lowest isomer listed (kcal/mol)
O=C/C=C/C=C\Br  0.0
O=C/C=C/C=C/Br  0.3
O=C/C=C\C=C/Br  2.9
O=C/C=C\C=C\Br  3.0

**C18H27FN4S (±0.3 kcal/mol)**

isomer                                                  ΔH relative to the lowest isomer listed (kcal/mol)
C=C[C@@]12CCCC[C@@H](C)[C@@H]1CNCN2/C(NC)=C(\F)c1cscn1  0.0
C=C[C@@]12CCCC[C@@H](C)[C@@H]1CNCN2/C(NC)=C(/F)c1cscn1  2.1
C=C[C@@]12CCCC[C@H](C)[C@@H]1CNCN2/C(NC)=C(/F)c1cscn1   3.1
C=C[C@@]12CCCC[C@@H](C)[C@H]1CNCN2/C(NC)=C(/F)c1cscn1   5.9

**C6H11N2P (±0.19 kcal/mol)**

isomer                   ΔH relative to the lowest isomer listed (kcal/mol)
CP(C)[C@@H]1C[N@@]1CC#N  0.0
CP(C)[C@@H]1C[N@]1CC#N   1.0

**C4H5FO (±0.16 kcal/mol)**

isomer               ΔH relative to the lowest isomer listed (kcal/mol)
O=C[C@@H]1C[C@H]1F   0.0
O=C[C@@H]1C[C@@H]1F  1.6